# Calculated conformers (isolated molecules, atoms numbered as in the SMILES, hydrogens last, ±0.004 eV)

## C[C@H](CO)c1nncc(Cl)n1

conformer: shape | ΔE (eV)
- 1: C1-C2-C3-O4 -56°; C2-C3-O4-H18 -66°; C1-C2-C5-N6 107°; hydrogen bond O4-H···N6 2.12 Å | 0.000
- 2: C1-C2-C3-O4 -51°; C2-C3-O4-H18 -56°; C1-C2-C5-N6 -98°; hydrogen bond O4-H···N11 2.13 Å | 0.046
- 3: C1-C2-C3-O4 -176°; C2-C3-O4-H18 -59°; C1-C2-C5-N6 -122° | 0.074
- 4: C1-C2-C3-O4 161°; C2-C3-O4-H18 54°; C1-C2-C5-N6 -9°; hydrogen bond O4-H···N11 2.09 Å | 0.077
- 5: C1-C2-C3-O4 178°; C2-C3-O4-H18 168°; C1-C2-C5-N6 72° | 0.100

## C[C@H](CO)n1cccn1

- 1: C1-C2-C3-O4 -52°; C2-C3-O4-H16 -54°; C1-C2-N5-C6 -102°; hydrogen bond O4-H···N9 2.04 Å | 0.000
- 2: C1-C2-C3-O4 167°; C2-C3-O4-H16 47°; C1-C2-N5-C6 -2°; hydrogen bond O4-H···N9 1.99 Å | 0.030
- 3: C1-C2-C3-O4 171°; C2-C3-O4-H16 159°; C1-C2-N5-C6 -129° | 0.124
- 4: C1-C2-C3-O4 65°; C2-C3-O4-H16 -172°; C1-C2-N5-C6 -118° | 0.135
- 5: C1-C2-C3-O4 63°; C2-C3-O4-H16 79°; C1-C2-N5-C6 24° | 0.156

## C[C@H](CO)n1nnc(O)c1Cl

- 1: C1-C2-C3-O4 -51°; C2-C3-O4-H18 -65°; C1-C2-N5-N6 95°; N7-C8-O9-H19 0°; hydrogen bond O4-H···N6 2.10 Å | 0.000
- 2: C1-C2-C3-O4 180°; C2-C3-O4-H18 75°; C1-C2-N5-N6 102°; N7-C8-O9-H19 0°; hydrogen bond O4-H···N6 2.27 Å | 0.016
- 3: C1-C2-C3-O4 -51°; C2-C3-O4-H18 -65°; C1-C2-N5-N6 95°; N7-C8-O9-H19 -180°; hydrogen bond O4-H···N6 2.11 Å | 0.110
- 4: C1-C2-C3-O4 66°; C2-C3-O4-H18 -174°; C1-C2-N5-N6 76°; N7-C8-O9-H19 0° | 0.131
- 5: C1-C2-C3-O4 172°; C2-C3-O4-H18 60°; C1-C2-N5-N6 -120°; N7-C8-O9-H19 0° | 0.144

## C[C@H](COC(=O)O)c1ccccc1

- 1: C1-C2-C3-O4 58°; C2-C3-O4-C5 82°; C3-O4-C5-O6 2°; O4-C5-O7-H20 -179°; C1-C2-C8-C9 -131° | 0.000
- 2: C1-C2-C3-O4 62°; C2-C3-O4-C5 -177°; C3-O4-C5-O6 1°; O4-C5-O7-H20 -180°; C1-C2-C8-C9 -121° | 0.012
- 3: C1-C2-C3-O4 179°; C2-C3-O4-C5 -80°; C3-O4-C5-O6 -1°; O4-C5-O7-H20 180°; C1-C2-C8-C9 -125° | 0.015
- 4: C1-C2-C3-O4 174°; C2-C3-O4-C5 109°; C3-O4-C5-O6 5°; O4-C5-O7-H20 -180°; C1-C2-C8-C9 53° | 0.023
- 5: C1-C2-C3-O4 -58°; C2-C3-O4-C5 -178°; C3-O4-C5-O6 0°; O4-C5-O7-H20 -180°; C1-C2-C8-C9 -126° | 0.032

## C[C@H](COC(=O)c1cccnc1)[C@H]1C[C@@H]2C[C@@H]2C1

- 1: C1-C2-C3-O4 -66°; C2-C3-O4-C5 -178°; C3-O4-C5-O6 -1°; O4-C5-C7-C8 -179°; C1-C2-C13-C14 179° | 0.000
- 2: C1-C2-C3-O4 -66°; C2-C3-O4-C5 180°; C3-O4-C5-O6 -1°; O4-C5-C7-C8 178°; C1-C2-C13-C14 180° | 0.000
- 3: C1-C2-C3-O4 59°; C2-C3-O4-C5 84°; C3-O4-C5-O6 2°; O4-C5-C7-C8 2°; C1-C2-C13-C14 -178° | 0.017
- 4: C1-C2-C3-O4 169°; C2-C3-O4-C5 -81°; C3-O4-C5-O6 -2°; O4-C5-C7-C8 176°; C1-C2-C13-C14 -177° | 0.025
- 5: C1-C2-C3-O4 62°; C2-C3-O4-C5 -179°; C3-O4-C5-O6 0°; O4-C5-C7-C8 0°; C1-C2-C13-C14 -178° | 0.026

## C[C@H](COC(=O)c1cccnc1)[C@@H]1C[C@@H]2C[C@@H]2C1

- 1: C1-C2-C3-O4 -64°; C2-C3-O4-C5 -177°; C3-O4-C5-O6 0°; O4-C5-C7-C8 180°; C1-C2-C13-C14 -60° | 0.000
- 2: C1-C2-C3-O4 56°; C2-C3-O4-C5 84°; C3-O4-C5-O6 1°; O4-C5-C7-C8 -178°; C1-C2-C13-C14 -58° | 0.004
- 3: C1-C2-C3-O4 60°; C2-C3-O4-C5 -178°; C3-O4-C5-O6 0°; O4-C5-C7-C8 -180°; C1-C2-C13-C14 -58° | 0.008
- 4: C1-C2-C3-O4 60°; C2-C3-O4-C5 176°; C3-O4-C5-O6 0°; O4-C5-C7-C8 -3°; C1-C2-C13-C14 -58° | 0.024
- 5: C1-C2-C3-O4 -59°; C2-C3-O4-C5 -118°; C3-O4-C5-O6 -2°; O4-C5-C7-C8 -5°; C1-C2-C13-C14 -56° | 0.028